Tautomers, computed (isolated molecules, 298.15 K, ±0.013 to 0.04 eV)

{"tautomer_a": "C=C(O)OCC(CN)c1ccc(C#N)cc1", "tautomer_b": "CC(=O)OCC(CN)c1ccc(C#N)cc1", "delta_h_a_to_b_ev": -1.059, "delta_g_a_to_b_ev": -1.135}
{"tautomer_a": "CNC1CNCCC(NN)CC1C(=O)N=C1C=CC=CC1C(=O)O", "tautomer_b": "CNC1CNCCC(NN)CC1C(=O)Nc1ccccc1C(=O)O", "delta_h_a_to_b_ev": -1.610, "delta_g_a_to_b_ev": -1.651}
{"tautomer_a": "CNC1CNCCC(NN)CC1=C(O)N=C1CC=CC=C1C(=O)O", "tautomer_b": "CNC1CNCCC(NN)CC1C(=O)Nc1ccccc1C(=O)O", "delta_h_a_to_b_ev": -2.201, "delta_g_a_to_b_ev": -2.150}
{"tautomer_a": "CNC1CNCCC(NN)CC1C(=O)N=C1CC=CC=C1C(=O)O", "tautomer_b": "CNC1CNCCC(NN)CC1C(=O)Nc1ccccc1C(=O)O", "delta_h_a_to_b_ev": -1.569, "delta_g_a_to_b_ev": -1.576}
{"tautomer_a": "CN(C)c1cc(CN=C2CC=CS2)c2ccncc2c1Cl", "tautomer_b": "CN(C)c1cc(CNc2cccs2)c2ccncc2c1Cl", "delta_h_a_to_b_ev": -0.251, "delta_g_a_to_b_ev": -0.234}
{"tautomer_a": "C=C(O)CC1CCC=CC1Br", "tautomer_b": "CC(=O)CC1CCC=CC1Br", "delta_h_a_to_b_ev": -0.568, "delta_g_a_to_b_ev": -0.584}
{"tautomer_a": "CC(O)=CC1CCC=CC1Br", "tautomer_b": "CC(=O)CC1CCC=CC1Br", "delta_h_a_to_b_ev": -0.544, "delta_g_a_to_b_ev": -0.536}
{"tautomer_a": "O=Cc1cccc(C(O)=CBr)c1", "tautomer_b": "O=Cc1cccc(C(=O)CBr)c1", "delta_h_a_to_b_ev": -0.308, "delta_g_a_to_b_ev": -0.306}
{"tautomer_a": "CN(C)C=C(O)NCN", "tautomer_b": "CN(C)CC(=O)NCN", "delta_h_a_to_b_ev": -0.976, "delta_g_a_to_b_ev": -0.977}
{"tautomer_a": "CN(C)CC(O)=NCN", "tautomer_b": "CN(C)CC(=O)NCN", "delta_h_a_to_b_ev": -0.690, "delta_g_a_to_b_ev": -0.689}
{"tautomer_a": "CCNC=CO", "tautomer_b": "CCNCC=O", "delta_h_a_to_b_ev": -0.259, "delta_g_a_to_b_ev": -0.237}
{"tautomer_a": "C=C(O)OC1OC1S(C)=O", "tautomer_b": "CC(=O)OC1OC1S(C)=O", "delta_h_a_to_b_ev": -1.102, "delta_g_a_to_b_ev": -1.122}